# Deprotonation enthalpies, calculated (gas phase, 298.15 K, ±0.6 kcal/mol)

## CC(=O)OCOC(=O)NCC(N)=O

ion formed: atom | deprotonation enthalpy (kcal/mol)
CC(=O)OCOC(=O)[N-]CC(N)=O: N | 342.5
CC(=O)OCOC(=O)NCC([NH-])=O: N | 347.2
[CH2-]C(=O)OCOC(=O)NCC(N)=O: C | 349.1
CC(=O)OCOC(=O)N[CH-]C(N)=O: C | 365.2

## CC(=O)CNS(=O)(=O)CC(C)=O

CC(=O)C[N-]S(=O)(=O)CC(C)=O: N | 334.5
CC(=O)[CH-]S(=O)(=O)NCC(C)=O: C | 336.4
CC(=O)[CH-]NS(=O)(=O)CC(C)=O: C | 342.6
[CH2-]C(=O)CS(=O)(=O)NCC(C)=O: C | 345.5
[CH2-]C(=O)CNS(=O)(=O)CC(C)=O: C | 346.5